## Calculated vibrations (isolated molecules, harmonic)

### C=CS(=O)(=O)CCc1ccc(N)cc1, C10H13NO2S

Harmonic vibrations (cm^-1): 38, 47, 60, 89, 143, 164, 202, 262, 279, 281, 314, 332, 385, 403, 417, 445, 470, 499, 520, 569, 621, 628, 652, 682, 728, 742, 769, 832, 838, 846, 910, 952, 958, 974, 986, 1000, 1027, 1030, 1036, 1092, 1142, 1150, 1172, 1201, 1226, 1241, 1284, 1307, 1316, 1345, 1358, 1368, 1383, 1419, 1449, 1472, 1487, 1561, 1632, 1655, 1658, 1676, 3044, 3059, 3106, 3122, 3154, 3160, 3173, 3180, 3193, 3204, 3255, 3567, 3669
Zero-point energy: 136.7 kcal/mol
Entropy at 298.15 K (vibrations below 60 cm^-1 counted as 60): 486.0 J/(mol K)
Rotational constants (GHz): 1.176, 0.390, 0.357

### C=C(C)CC[S@](C)=O, C6H12OS

Harmonic vibrations (cm^-1): 47, 74, 114, 131, 183, 212, 239, 258, 349, 384, 428, 432, 488, 687, 700, 731, 783, 861, 908, 948, 955, 984, 1005, 1016, 1066, 1094, 1114, 1171, 1222, 1283, 1320, 1332, 1402, 1417, 1450, 1453, 1460, 1475, 1485, 1490, 1503, 1708, 3017, 3031, 3038, 3042, 3060, 3092, 3106, 3131, 3147, 3152, 3159, 3238
Zero-point energy: 106.6 kcal/mol
Entropy at 298.15 K (vibrations below 60 cm^-1 counted as 60): 416.1 J/(mol K)
Rotational constants (GHz): 3.940, 0.769, 0.681